# Reaction thermochemistry, calculated (gas phase, 298.15 K, ±0.6 kcal/mol)

reaction	heat of reaction (kcal/mol)
O=Cc1cn[nH]c1 + OO -> O=C(O)c1cn[nH]c1 + O	-88.2
O=Cc1cn[nH]c1 + [H][H] -> OCc1cn[nH]c1	-13.5
O=Cc1cn[nH]c1 + O -> OC(O)c1cn[nH]c1	-3.7
O=Cc1cn[nH]c1 + O[N+](=O)[O-] -> O=Cc1cn[nH]c1[N+](=O)[O-] + O	-23.2
O=Cc1cn[nH]c1 + CN -> CN=Cc1cn[nH]c1 + O	-4.9
O=Cc1cn[nH]c1 + ClCl -> O=Cc1c[nH]nc1Cl + Cl	-27.2
O=Cc1cn[nH]c1 + CO -> COC(O)c1cn[nH]c1	-8.5
O=Cc1cn[nH]c1 + C#N -> N#CC(O)c1cn[nH]c1	-8.4
O=Cc1cn[nH]n1 + CO -> COC(O)c1cn[nH]n1	-9.3
O=Cc1cn[nH]n1 + [H][H] -> OCc1cn[nH]n1	-15.9
O=Cc1cn[nH]n1 + NO -> ON=Cc1cn[nH]n1 + O	-14.1
O=Cc1cn[nH]n1 + O -> OC(O)c1cn[nH]n1	-4.2
O=Cc1cn[nH]n1 + O[N+](=O)[O-] -> O=Cc1n[nH]nc1[N+](=O)[O-] + O	-17.6
O=Cc1cn[nH]n1 + OO -> O=C(O)c1cn[nH]n1 + O	-85.7
O=Cc1cn[nH]n1 + C#N -> N#CC(O)c1cn[nH]n1	-9.0
O=Cc1cnn[nH]1 + O -> OC(O)c1cnn[nH]1	-4.8
O=Cc1cnn[nH]1 + ClCl -> O=Cc1[nH]nnc1Cl + Cl	-25.7
O=Cc1cnn[nH]1 + CN -> CN=Cc1cnn[nH]1 + O	-7.5
O=Cc1cnn[nH]1 + C -> C=O + Cc1cnn[nH]1	10.2
O=Cc1cnn[nH]1 + CO -> COC(O)c1cnn[nH]1	-9.9
O=Cc1cnn[nH]1 + NO -> ON=Cc1cnn[nH]1 + O	-15.0
O=Cc1cnn[nH]1 + [H][H] -> OCc1cnn[nH]1	-15.6
O=Cc1cnn[nH]1 + OO -> O=C(O)c1cnn[nH]1 + O	-87.0
O=Cc1cnnnc1 + NO -> ON=Cc1cnnnc1 + O	-15.6
O=Cc1cnnnc1 + C -> C=O + Cc1cnnnc1	6.5
O=Cc1cnnnc1 + CO -> COC(O)c1cnnnc1	-12.4
O=Cc1cnnnc1 + CN -> CN=Cc1cnnnc1 + O	-8.6
O=Cc1cnnnc1 + ClCl -> O=Cc1cnnnc1Cl + Cl	-28.0
O=Cc1cnnnc1 + OO -> O=C(O)c1cnnnc1 + O	-88.0
O=Cc1cnnnc1 + C#N -> N#CC(O)c1cnnnc1	-9.9
O=Cc1cnnnc1 + O -> OC(O)c1cnnnc1	-7.3
O=Cc1cnnnc1S + C -> C=O + Cc1cnnnc1S	6.4
O=Cc1cnnnc1S + OO -> O=C(O)c1cnnnc1S + O	-87.1
O=Cc1cnnnc1S + C#N -> N#CC(O)c1cnnnc1S	-9.2
O=Cc1cnnnc1S + [H][H] -> OCc1cnnnc1S	-18.3
O=Cc1cnnnc1S + ClCl -> O=Cc1c(S)nnnc1Cl + Cl	-27.6
O=Cc1cnnnc1S + O[N+](=O)[O-] -> O=Cc1c(S)nnnc1[N+](=O)[O-] + O	-19.7
O=Cc1cnnnc1S + O -> OC(O)c1cnnnc1S	-6.3
O=Cc1cnsc1 + NO -> ON=Cc1cnsc1 + O	-13.4
O=Cc1cnsc1 + C -> C=O + Cc1cnsc1	10.9
O=Cc1cnsc1 + CN -> CN=Cc1cnsc1 + O	-5.9
O=Cc1cnsc1 + OO -> O=C(O)c1cnsc1 + O	-87.8
O=Cc1cnsc1 + ClCl -> O=Cc1csnc1Cl + Cl	-28.0
O=Cc1cnsc1 + O[N+](=O)[O-] -> O=Cc1cnsc1[N+](=O)[O-] + O	-19.7
O=Cc1cnsc1 + CO -> COC(O)c1cnsc1	-9.7
O=Cc1cnsc1 + O[N+](=O)[O-] -> O=Cc1csnc1[N+](=O)[O-] + O	-22.4
O=Cc1cnsn1 + O[N+](=O)[O-] -> O=Cc1nsnc1[N+](=O)[O-] + O	-17.4
O=Cc1cnsn1 + CO -> COC(O)c1cnsn1	-10.8
O=Cc1cnsn1 + NO -> ON=Cc1cnsn1 + O	-14.7
O=Cc1cnsn1 + O -> OC(O)c1cnsn1	-5.6
O=Cc1cnsn1 + [H][H] -> OCc1cnsn1	-17.4
O=Cc1cnsn1 + ClCl -> O=Cc1nsnc1Cl + Cl	-24.9
O=Cc1cnsn1 + OO -> O=C(O)c1cnsn1 + O	-85.7
O=Cc1ncc(F)[nH]1 + C -> C=O + Cc1ncc(F)[nH]1	12.6
O=Cc1ncc(F)[nH]1 + CO -> COC(O)c1ncc(F)[nH]1	-8.4
O=Cc1ncc(F)[nH]1 + O -> OC(O)c1ncc(F)[nH]1	-3.2
O=Cc1ncc(F)[nH]1 + OO -> O=C(O)c1ncc(F)[nH]1 + O	-86.2
O=Cc1ncc(F)[nH]1 + C#N -> N#CC(O)c1ncc(F)[nH]1	-7.4
O=Cc1ncc(F)[nH]1 + [H][H] -> OCc1ncc(F)[nH]1	-13.9
O=Cc1ncc(F)[nH]1 + NO -> ON=Cc1ncc(F)[nH]1 + O	-13.8
O=Cc1ncc(F)[nH]1 + O[N+](=O)[O-] -> O=Cc1nc([N+](=O)[O-])c(F)[nH]1 + O	-23.0
O=Cc1ncnc(F)n1 + OO -> O=C(O)c1ncnc(F)n1 + O	-86.0
O=Cc1ncnc(F)n1 + C#N -> N#CC(O)c1ncnc(F)n1	-16.0
O=Cc1ncnc(F)n1 + C -> C=O + Cc1ncnc(F)n1	1.6
O=Cc1ncnc(F)n1 + [H][H] -> OCc1ncnc(F)n1	-24.8
O=Cc1ncnc(F)n1 + O -> OC(O)c1ncnc(F)n1	-11.2
O=Cc1ncnc(F)n1 + O[N+](=O)[O-] -> O=Cc1nc(F)nc([N+](=O)[O-])n1 + O	-19.5
O=Cc1ncnc(F)n1 + CO -> COC(O)c1ncnc(F)n1	-16.4
O=Cc1ncon1 + O -> OC(O)c1ncon1	-9.1
O=Cc1ncon1 + O[N+](=O)[O-] -> O=Cc1noc([N+](=O)[O-])n1 + O	-13.4
O=Cc1ncon1 + ClCl -> O=Cc1noc(Cl)n1 + Cl	-24.7
O=Cc1ncon1 + OO -> O=C(O)c1ncon1 + O	-85.2
O=Cc1ncon1 + CO -> COC(O)c1ncon1	-14.2
O=Cc1ncon1 + NO -> ON=Cc1ncon1 + O	-16.1
O=Cc1ncon1 + [H][H] -> OCc1ncon1	-21.8
O=Cc1nnco1 + CO -> COC(O)c1nnco1	-12.9
O=Cc1nnco1 + OO -> O=C(O)c1nnco1 + O	-85.0
O=Cc1nnco1 + ClCl -> O=Cc1nnc(Cl)o1 + Cl	-24.0
O=Cc1nnco1 + C -> C=O + Cc1nnco1	3.1
O=Cc1nnco1 + C#N -> N#CC(O)c1nnco1	-11.3
O=Cc1nnco1 + O[N+](=O)[O-] -> O=Cc1nnc([N+](=O)[O-])o1 + O	-13.5
O=Cc1nnco1 + [H][H] -> OCc1nnco1	-20.8
O=Cn1ccnn1 + O -> OC(O)n1ccnn1	-1.6
O=Cn1ccnn1 + ClCl -> O=Cn1nncc1Cl + Cl	-21.3
O=Cn1ccnn1 + ClCl -> O=Cn1cc(Cl)nn1 + Cl	-25.2
O=Cn1ccnn1 + O[N+](=O)[O-] -> O=Cn1nncc1[N+](=O)[O-] + O	-13.6
O=Cn1ccnn1 + CO -> COC(O)n1ccnn1	-7.4
O=Cn1ccnn1 + OO -> O=C(O)n1ccnn1 + O	-83.1
O=Cn1ccnn1 + C#N -> N#CC(O)n1ccnn1	-2.8
O=Cn1ccnn1 + CN -> CN=Cn1ccnn1 + O	-2.7